**Bond lengths and angles, computed (gas phase, atoms numbered as in the SMILES, hydrogens last)**

**CO[C@@H]1CCN[C@@]2([C@H](O)F)CCCC[C@H]2[C@H]1S(N)(=O)=O**

bond: length (Å)
C1-O2: 1.416
O2-C3: 1.430
C3-C4: 1.534
C4-C5: 1.526
C5-N6: 1.464
N6-C7: 1.465
C7-C8: 1.548
C8-O9: 1.362
C8-F10: 1.405
C7-C11: 1.544
C11-C12: 1.522
C12-C13: 1.519
C13-C14: 1.519
C14-C15: 1.535
C15-C16: 1.539
C16-S17: 1.817
S17-N18: 1.636
S17=O19: 1.430
S17=O20: 1.430
C16-C3: 1.525
C15-C7: 1.553

angle: value (degrees)
C1-O2-C3: 112.2
O2-C3-C4: 110.3
O2-C3-C16: 105.4
C4-C3-C16: 114.4
C3-C4-C5: 116.3
C4-C5-N6: 115.6
C5-N6-C7: 120.2
N6-C7-C8: 106.5
N6-C7-C11: 107.1
N6-C7-C15: 117.8
C8-C7-C11: 103.6
C8-C7-C15: 112.3
C11-C7-C15: 108.5
C7-C8-O9: 111.0

**CO[C@@H]1CCN[C@@]2(C=O)CCCCN[C@@H]12**

bond: length (Å)
C1-O2: 1.414
O2-C3: 1.416
C3-C4: 1.518
C4-C5: 1.523
C5-N6: 1.461
N6-C7: 1.460
C7-C8: 1.521
C8=O9: 1.208
C7-C10: 1.543
C10-C11: 1.528
C11-C12: 1.529
C12-C13: 1.520
C13-N14: 1.463
N14-C15: 1.462
C15-C3: 1.536
C15-C7: 1.540

angle: value (degrees)
C1-O2-C3: 114.2
O2-C3-C4: 106.0
O2-C3-C15: 111.8
C4-C3-C15: 111.3
C3-C4-C5: 109.1
C4-C5-N6: 112.6
C5-N6-C7: 114.5
N6-C7-C8: 108.4
N6-C7-C10: 106.1
N6-C7-C15: 114.6
C8-C7-C10: 105.3
C8-C7-C15: 109.8
C10-C7-C15: 112.2
C7-C8-O9: 123.8

**CO[C@@H]1CCN[C@@]2(C=O)CCCCN[C@H]12**

bond: length (Å)
C1-O2: 1.410
O2-C3: 1.420
C3-C4: 1.525
C4-C5: 1.518
C5-N6: 1.467
N6-C7: 1.460
C7-C8: 1.529
C8=O9: 1.207
C7-C10: 1.546
C10-C11: 1.527
C11-C12: 1.528
C12-C13: 1.527
C13-N14: 1.455
N14-C15: 1.450
C15-C3: 1.521
C15-C7: 1.544

angle: value (degrees)
C1-O2-C3: 114.0
O2-C3-C4: 112.8
O2-C3-C15: 106.2
C4-C3-C15: 109.4
C3-C4-C5: 110.7
C4-C5-N6: 110.1
C5-N6-C7: 113.3
N6-C7-C8: 112.2
N6-C7-C10: 109.1
N6-C7-C15: 107.0
C8-C7-C10: 102.9
C8-C7-C15: 113.1
C10-C7-C15: 112.5
C7-C8-O9: 122.9

**CO[C@@H]1CCN[C@@H]2C[C@H](F)[C@H](Cl)[C@@H]21**

bond: length (Å)
C1-O2: 1.411
O2-C3: 1.416
C3-C4: 1.523
C4-C5: 1.529
C5-N6: 1.456
N6-C7: 1.457
C7-C8: 1.542
C8-C9: 1.526
C9-F10: 1.376
C9-C11: 1.526
C11-Cl12: 1.793
C11-C13: 1.525
C13-C3: 1.522
C13-C7: 1.552

angle: value (degrees)
C1-O2-C3: 113.4
O2-C3-C4: 114.3
O2-C3-C13: 106.5
C4-C3-C13: 113.5
C3-C4-C5: 109.6
C4-C5-N6: 113.3
C5-N6-C7: 112.1
N6-C7-C8: 110.5
N6-C7-C13: 114.9
C8-C7-C13: 104.1
C7-C8-C9: 105.6
C8-C9-F10: 112.3
C8-C9-C11: 105.2
F10-C9-C11: 113.7

**CO[C@@H]1CCN[C@@H]2CCC[C@@H]21**

bond: length (Å)
C1-O2: 1.408
O2-C3: 1.418
C3-C4: 1.516
C4-C5: 1.519
C5-N6: 1.457
N6-C7: 1.458
C7-C8: 1.522
C8-C9: 1.539
C9-C10: 1.547
C10-C11: 1.537
C11-C3: 1.527
C11-C7: 1.533

angle: value (degrees)
C1-O2-C3: 113.4
O2-C3-C4: 107.0
O2-C3-C11: 112.9
C4-C3-C11: 112.0
C3-C4-C5: 110.3
C4-C5-N6: 108.7
C5-N6-C7: 112.1
N6-C7-C8: 109.5
N6-C7-C11: 109.2
C8-C7-C11: 102.2
C7-C8-C9: 104.3
C8-C9-C10: 105.8
C9-C10-C11: 105.6
C10-C11-C3: 115.7

**CO[C@@H]1CCN[C@@H]2CCC[C@H]21**

bond: length (Å)
C1-O2: 1.408
O2-C3: 1.417
C3-C4: 1.530
C4-C5: 1.525
C5-N6: 1.462
N6-C7: 1.450
C7-C8: 1.519
C8-C9: 1.547
C9-C10: 1.553
C10-C11: 1.524
C11-C3: 1.508
C11-C7: 1.522

angle: value (degrees)
C1-O2-C3: 113.3
O2-C3-C4: 112.6
O2-C3-C11: 108.4
C4-C3-C11: 108.5
C3-C4-C5: 111.5
C4-C5-N6: 110.3
C5-N6-C7: 109.4
N6-C7-C8: 116.7
N6-C7-C11: 110.2
C8-C7-C11: 102.4
C7-C8-C9: 103.5
C8-C9-C10: 106.1
C9-C10-C11: 104.1
C10-C11-C3: 118.7